Enthalpies of isomers of C10H10OS, calculated (gas phase, 298.15 K, ±0.2 kcal/mol)

| isomer | relative enthalpy (kcal/mol) |
| --- | --- |
| C1=C(c2cccs2)C[C@@H]1[C@@H]1CO1 | 0.0 |
| C1=C(c2cccs2)C[C@@H]1[C@H]1CO1 | 0.2 |